**Bond lengths and angles (computed, isolated molecules, atoms numbered as in the SMILES, hydrogens last)**

NS(=O)(=O)[C@@H]1CCCCO1

{"bond": "N1-S2", "length_angstrom": 1.638}
{"bond": "S2=O3", "length_angstrom": 1.426}
{"bond": "S2=O4", "length_angstrom": 1.429}
{"bond": "S2-C5", "length_angstrom": 1.790}
{"bond": "C5-C6", "length_angstrom": 1.519}
{"bond": "C6-C7", "length_angstrom": 1.527}
{"bond": "C7-C8", "length_angstrom": 1.525}
{"bond": "C8-C9", "length_angstrom": 1.517}
{"bond": "C9-O10", "length_angstrom": 1.425}
{"bond": "O10-C5", "length_angstrom": 1.403}

{"angle": "N1-S2-O3", "value_degrees": 110.0}
{"angle": "N1-S2-O4", "value_degrees": 106.7}
{"angle": "N1-S2-C5", "value_degrees": 102.1}
{"angle": "O3-S2-O4", "value_degrees": 121.4}
{"angle": "O3-S2-C5", "value_degrees": 108.1}
{"angle": "O4-S2-C5", "value_degrees": 106.7}
{"angle": "S2-C5-C6", "value_degrees": 110.2}
{"angle": "S2-C5-O10", "value_degrees": 106.7}
{"angle": "C6-C5-O10", "value_degrees": 112.4}
{"angle": "C5-C6-C7", "value_degrees": 108.7}
{"angle": "C6-C7-C8", "value_degrees": 110.0}
{"angle": "C7-C8-C9", "value_degrees": 109.9}
{"angle": "C8-C9-O10", "value_degrees": 111.2}
{"angle": "C9-O10-C5", "value_degrees": 111.2}

NS(=O)(=O)[C@@H]1CCCCc2ccccc21

{"bond": "N1-S2", "length_angstrom": 1.646}
{"bond": "S2=O3", "length_angstrom": 1.431}
{"bond": "S2=O4", "length_angstrom": 1.431}
{"bond": "S2-C5", "length_angstrom": 1.797}
{"bond": "C5-C6", "length_angstrom": 1.533}
{"bond": "C6-C7", "length_angstrom": 1.523}
{"bond": "C7-C8", "length_angstrom": 1.522}
{"bond": "C8-C9", "length_angstrom": 1.528}
{"bond": "C9-C10", "length_angstrom": 1.508}
{"bond": "C10:C11", "length_angstrom": 1.398}
{"bond": "C11:C12", "length_angstrom": 1.388}
{"bond": "C12:C13", "length_angstrom": 1.388}
{"bond": "C13:C14", "length_angstrom": 1.387}
{"bond": "C14:C15", "length_angstrom": 1.398}
{"bond": "C15-C5", "length_angstrom": 1.511}
{"bond": "C15:C10", "length_angstrom": 1.406}

{"angle": "N1-S2-O3", "value_degrees": 106.7}
{"angle": "N1-S2-O4", "value_degrees": 108.6}
{"angle": "N1-S2-C5", "value_degrees": 101.9}
{"angle": "O3-S2-O4", "value_degrees": 120.7}
{"angle": "O3-S2-C5", "value_degrees": 107.2}
{"angle": "O4-S2-C5", "value_degrees": 110.1}
{"angle": "S2-C5-C6", "value_degrees": 110.9}
{"angle": "S2-C5-C15", "value_degrees": 112.4}
{"angle": "C6-C5-C15", "value_degrees": 117.9}
{"angle": "C5-C6-C7", "value_degrees": 118.3}
{"angle": "C6-C7-C8", "value_degrees": 114.6}
{"angle": "C7-C8-C9", "value_degrees": 114.1}
{"angle": "C8-C9-C10", "value_degrees": 115.7}
{"angle": "C9-C10-C11", "value_degrees": 117.6}

NS(=O)(=O)[C@@H]1CCCN1C(=O)c1occc1Cl

{"bond": "N1-S2", "length_angstrom": 1.626}
{"bond": "S2=O3", "length_angstrom": 1.431}
{"bond": "S2=O4", "length_angstrom": 1.427}
{"bond": "S2-C5", "length_angstrom": 1.837}
{"bond": "C5-C6", "length_angstrom": 1.524}
{"bond": "C6-C7", "length_angstrom": 1.527}
{"bond": "C7-C8", "length_angstrom": 1.527}
{"bond": "C8-N9", "length_angstrom": 1.475}
{"bond": "N9-C10", "length_angstrom": 1.353}
{"bond": "C10=O11", "length_angstrom": 1.230}
{"bond": "C10-C12", "length_angstrom": 1.470}
{"bond": "C12:O13", "length_angstrom": 1.366}
{"bond": "O13:C14", "length_angstrom": 1.353}
{"bond": "C14:C15", "length_angstrom": 1.354}
{"bond": "C15:C16", "length_angstrom": 1.425}
{"bond": "C16-Cl17", "length_angstrom": 1.699}
{"bond": "N9-C5", "length_angstrom": 1.447}
{"bond": "C16:C12", "length_angstrom": 1.368}

{"angle": "N1-S2-O3", "value_degrees": 106.2}
{"angle": "N1-S2-O4", "value_degrees": 108.1}
{"angle": "N1-S2-C5", "value_degrees": 107.6}
{"angle": "O3-S2-O4", "value_degrees": 121.4}
{"angle": "O3-S2-C5", "value_degrees": 106.8}
{"angle": "O4-S2-C5", "value_degrees": 106.0}
{"angle": "S2-C5-C6", "value_degrees": 110.0}
{"angle": "S2-C5-N9", "value_degrees": 111.8}
{"angle": "C6-C5-N9", "value_degrees": 103.2}
{"angle": "C5-C6-C7", "value_degrees": 102.6}
{"angle": "C6-C7-C8", "value_degrees": 103.5}
{"angle": "C7-C8-N9", "value_degrees": 103.5}
{"angle": "C8-N9-C10", "value_degrees": 128.2}
{"angle": "C8-N9-C5", "value_degrees": 112.0}

NS(=O)(=O)[C@@H]1CCCN1Cc1cccc(B(O)O)c1

{"bond": "N1-S2", "length_angstrom": 1.646}
{"bond": "S2=O3", "length_angstrom": 1.432}
{"bond": "S2=O4", "length_angstrom": 1.431}
{"bond": "S2-C5", "length_angstrom": 1.794}
{"bond": "C5-C6", "length_angstrom": 1.534}
{"bond": "C6-C7", "length_angstrom": 1.530}
{"bond": "C7-C8", "length_angstrom": 1.518}
{"bond": "C8-N9", "length_angstrom": 1.460}
{"bond": "N9-C10", "length_angstrom": 1.455}
{"bond": "C10-C11", "length_angstrom": 1.505}
{"bond": "C11:C12", "length_angstrom": 1.390}
{"bond": "C12:C13", "length_angstrom": 1.394}
{"bond": "C13:C14", "length_angstrom": 1.387}
{"bond": "C14:C15", "length_angstrom": 1.402}
{"bond": "C15-B16", "length_angstrom": 1.558}
{"bond": "B16-O17", "length_angstrom": 1.369}
{"bond": "B16-O18", "length_angstrom": 1.368}
{"bond": "C15:C19", "length_angstrom": 1.395}
{"bond": "N9-C5", "length_angstrom": 1.449}
{"bond": "C19:C11", "length_angstrom": 1.395}

{"angle": "N1-S2-O3", "value_degrees": 110.3}
{"angle": "N1-S2-O4", "value_degrees": 106.2}
{"angle": "N1-S2-C5", "value_degrees": 102.0}
{"angle": "O3-S2-O4", "value_degrees": 120.5}
{"angle": "O3-S2-C5", "value_degrees": 107.1}
{"angle": "O4-S2-C5", "value_degrees": 109.3}
{"angle": "S2-C5-C6", "value_degrees": 112.8}
{"angle": "S2-C5-N9", "value_degrees": 108.2}
{"angle": "C6-C5-N9", "value_degrees": 106.6}
{"angle": "C5-C6-C7", "value_degrees": 103.9}
{"angle": "C6-C7-C8", "value_degrees": 102.3}
{"angle": "C7-C8-N9", "value_degrees": 103.1}
{"angle": "C8-N9-C10", "value_degrees": 114.8}
{"angle": "C8-N9-C5", "value_degrees": 108.3}

NS(=O)(=O)[C@@H]1CCCN1Cc1nc2ccccc2[nH]1

{"bond": "N1-S2", "length_angstrom": 1.644}
{"bond": "S2=O3", "length_angstrom": 1.433}
{"bond": "S2=O4", "length_angstrom": 1.429}
{"bond": "S2-C5", "length_angstrom": 1.798}
{"bond": "C5-C6", "length_angstrom": 1.547}
{"bond": "C6-C7", "length_angstrom": 1.535}
{"bond": "C7-C8", "length_angstrom": 1.529}
{"bond": "C8-N9", "length_angstrom": 1.472}
{"bond": "N9-C10", "length_angstrom": 1.464}
{"bond": "C10-C11", "length_angstrom": 1.491}
{"bond": "C11:N12", "length_angstrom": 1.309}
{"bond": "N12:C13", "length_angstrom": 1.388}
{"bond": "C13:C14", "length_angstrom": 1.396}
{"bond": "C14:C15", "length_angstrom": 1.385}
{"bond": "C15:C16", "length_angstrom": 1.406}
{"bond": "C16:C17", "length_angstrom": 1.386}
{"bond": "C17:C18", "length_angstrom": 1.392}
{"bond": "C18:N19", "length_angstrom": 1.378}
{"bond": "N9-C5", "length_angstrom": 1.457}
{"bond": "N19:C11", "length_angstrom": 1.365}
{"bond": "C18:C13", "length_angstrom": 1.405}

{"angle": "N1-S2-O3", "value_degrees": 107.8}
{"angle": "N1-S2-O4", "value_degrees": 107.7}
{"angle": "N1-S2-C5", "value_degrees": 101.9}
{"angle": "O3-S2-O4", "value_degrees": 120.9}
{"angle": "O3-S2-C5", "value_degrees": 108.2}
{"angle": "O4-S2-C5", "value_degrees": 108.8}
{"angle": "S2-C5-C6", "value_degrees": 111.7}
{"angle": "S2-C5-N9", "value_degrees": 106.7}
{"angle": "C6-C5-N9", "value_degrees": 108.7}
{"angle": "C5-C6-C7", "value_degrees": 103.8}
{"angle": "C6-C7-C8", "value_degrees": 102.9}
{"angle": "C7-C8-N9", "value_degrees": 105.2}
{"angle": "C8-N9-C10", "value_degrees": 111.9}
{"angle": "C8-N9-C5", "value_degrees": 104.9}

NS(=O)(=O)[C@@H]1CCCN[C@@H]2CCS[C@@H]12

{"bond": "N1-S2", "length_angstrom": 1.636}
{"bond": "S2=O3", "length_angstrom": 1.431}
{"bond": "S2=O4", "length_angstrom": 1.430}
{"bond": "S2-C5", "length_angstrom": 1.799}
{"bond": "C5-C6", "length_angstrom": 1.536}
{"bond": "C6-C7", "length_angstrom": 1.527}
{"bond": "C7-C8", "length_angstrom": 1.530}
{"bond": "C8-N9", "length_angstrom": 1.458}
{"bond": "N9-C10", "length_angstrom": 1.448}
{"bond": "C10-C11", "length_angstrom": 1.523}
{"bond": "C11-C12", "length_angstrom": 1.519}
{"bond": "C12-S13", "length_angstrom": 1.830}
{"bond": "S13-C14", "length_angstrom": 1.831}
{"bond": "C14-C5", "length_angstrom": 1.527}
{"bond": "C14-C10", "length_angstrom": 1.543}

{"angle": "N1-S2-O3", "value_degrees": 109.2}
{"angle": "N1-S2-O4", "value_degrees": 106.0}
{"angle": "N1-S2-C5", "value_degrees": 104.4}
{"angle": "O3-S2-O4", "value_degrees": 121.2}
{"angle": "O3-S2-C5", "value_degrees": 107.2}
{"angle": "O4-S2-C5", "value_degrees": 107.7}
{"angle": "S2-C5-C6", "value_degrees": 106.0}
{"angle": "S2-C5-C14", "value_degrees": 110.9}
{"angle": "C6-C5-C14", "value_degrees": 114.5}
{"angle": "C5-C6-C7", "value_degrees": 112.6}
{"angle": "C6-C7-C8", "value_degrees": 113.7}
{"angle": "C7-C8-N9", "value_degrees": 116.0}
{"angle": "C8-N9-C10", "value_degrees": 116.2}
{"angle": "N9-C10-C11", "value_degrees": 111.3}